Calculated geometry (gas phase, Å, at the energy minimum):

c1cnc2cc3cnccc3cc2c1, C12H8N2:

22
c1cnc2cc3cnccc3cc2c1 C12H8N2
C -1.0194 -2.9270 1.7689
C -0.1108 -3.4545 0.8048
N 0.5254 -2.7375 -0.0805
C 0.2992 -1.3814 -0.0791
C 0.9761 -0.6014 -1.0157
C 0.7794 0.7770 -1.0587
C 1.4562 1.6103 -2.0038
N 1.3091 2.9027 -2.0881
C 0.4419 3.4961 -1.2035
C -0.2635 2.8185 -0.2562
C -0.1166 1.4064 -0.1468
C -0.7925 0.6279 0.7916
C -0.5972 -0.7531 0.8405
C -1.2602 -1.5884 1.7847
H -1.5000 -3.5954 2.4682
H 0.0804 -4.5208 0.7868
H 1.6529 -1.0898 -1.7040
H 2.1424 1.1454 -2.7042
H 0.3466 4.5679 -1.3041
H -0.9325 3.3447 0.4110
H -1.4737 1.0971 1.4911
H -1.9429 -1.1445 2.4972

Rotational constants (GHz): 2.211, 0.461, 0.382

CN(C)C1CCN(S)CC1, C7H16N2S:

26
CN(C)C1CCN(S)CC1 C7H16N2S
C -0.9006 1.2919 -2.2901
N -1.0387 1.2524 -0.8425
C -2.4538 1.2006 -0.5090
C -0.3052 0.1282 -0.2588
C 1.1786 0.1951 -0.6099
C 1.9755 -0.8961 0.0852
N 1.8067 -0.8165 1.5321
S 2.8528 -1.8307 2.3903
C 0.4034 -0.9801 1.8962
C -0.4470 0.1076 1.2610
H 0.1246 1.5049 -2.5777
H -1.2110 0.3483 -2.7677
H -1.5264 2.0911 -2.6815
H -2.9203 0.2474 -0.8069
H -2.9684 2.0064 -1.0281
H -2.6077 1.3434 0.5564
H -0.7100 -0.8247 -0.6546
H 1.5632 1.1733 -0.3138
H 1.3317 0.0833 -1.6826
H 3.0351 -0.7953 -0.1393
H 1.6509 -1.8861 -0.2762
H 2.4259 -3.0434 1.9604
H 0.3258 -0.9409 2.9805
H 0.0452 -1.9716 1.5720
H -1.4813 -0.0710 1.5521
H -0.1492 1.0825 1.6524

Rotational constants (GHz): 3.090, 0.550, 0.484

C#CCOC(=O)NCc1ccccc1, C11H11NO2:

25
C#CCOC(=O)NCc1ccccc1 C11H11NO2
C -4.5643 -2.5255 -2.2269
C -3.3785 -2.3273 -2.1721
C -1.9407 -2.0948 -2.1422
O -1.5619 -1.8471 -0.7835
C -0.2417 -1.5853 -0.6366
O 0.5473 -1.5556 -1.5541
N 0.0518 -1.3941 0.6719
C 1.3490 -0.8684 1.0648
C 1.4000 0.6380 1.0657
C 1.2691 1.3518 2.2543
C 1.2733 2.7436 2.2493
C 1.4098 3.4318 1.0501
C 1.5462 2.7252 -0.1416
C 1.5426 1.3360 -0.1352
H -5.6107 -2.6988 -2.2695
H -1.4011 -2.9614 -2.5203
H -1.6732 -1.2381 -2.7583
H -0.7325 -1.2587 1.2854
H 2.0747 -1.2746 0.3641
H 1.5811 -1.2528 2.0568
H 1.1677 0.8168 3.1906
H 1.1728 3.2868 3.1785
H 1.4139 4.5125 1.0430
H 1.6595 3.2580 -1.0753
H 1.6458 0.7820 -1.0589

Rotational constants (GHz): 1.494, 0.295, 0.284

C=Cc1cc(C[C@]2(N)C[C@H](Cl)CC[C@H]3NC[C@H]3C2)ccc1CN, C19H28ClN3:

51
C=Cc1cc(C[C@]2(N)C[C@H](Cl)CC[C@H]3NC[C@H]3C2)ccc1CN C19H28ClN3
C -5.1800 -0.6601 -0.0165
C -4.5401 -1.6006 -0.7183
C -3.0895 -1.6186 -0.9710
C -2.3799 -0.4194 -1.0661
C -1.0018 -0.3848 -1.2725
C -0.2603 0.9216 -1.3050
C 0.1490 1.4594 0.0928
N -1.0039 1.7252 0.9548
C 0.8663 2.7953 -0.1335
C 1.3465 3.4734 1.1526
Cl 0.7941 5.1966 1.1575
C 2.8541 3.4882 1.3581
C 3.5092 2.1301 1.6159
C 3.5753 1.1795 0.4298
N 4.4504 0.0028 0.6595
C 3.2737 -0.8480 0.9402
C 2.3862 0.1911 0.2348
C 1.0293 0.4601 0.8443
C -0.3383 -1.6009 -1.4215
C -1.0330 -2.8038 -1.3506
C -2.4044 -2.8382 -1.1222
C -3.1599 -4.1527 -1.0192
N -2.3960 -5.3838 -1.1175
H -6.2504 -0.7022 0.1196
H -4.6527 0.1619 0.4489
H -5.1209 -2.4197 -1.1245
H -2.9276 0.5131 -1.0074
H 0.6307 0.8231 -1.9282
H -0.8881 1.6854 -1.7715
H -1.6403 2.3730 0.5040
H -1.5202 0.8687 1.1186
H 1.7073 2.6509 -0.8149
H 0.1669 3.4584 -0.6442
H 0.8364 3.0350 2.0068
H 3.0658 4.1361 2.2087
H 3.3175 3.9547 0.4847
H 4.5440 2.3337 1.9072
H 3.0444 1.6374 2.4745
H 3.8640 1.7415 -0.4623
H 5.0907 0.1112 1.4360
H 3.3223 -1.8462 0.5067
H 3.0243 -0.9305 2.0028
H 2.3032 -0.0571 -0.8229
H 1.1443 0.8163 1.8697
H 0.4871 -0.4879 0.9190
H 0.7291 -1.6123 -1.6036
H -0.4898 -3.7307 -1.4726
H -3.9260 -4.1821 -1.7969
H -3.6995 -4.1707 -0.0708
H -1.6823 -5.4241 -0.4026
H -1.9275 -5.4491 -2.0109

Rotational constants (GHz): 0.383, 0.126, 0.100

C=Cc1cc(C[C@]2(N)C[C@H](Cl)CC[C@H]3NC[C@@H]3C2)ccc1CN, C19H28ClN3:

51
C=Cc1cc(C[C@]2(N)C[C@H](Cl)CC[C@H]3NC[C@@H]3C2)ccc1CN C19H28ClN3
C -3.1847 -2.0241 -3.3038
C -3.3309 -0.7585 -2.8989
C -2.2153 0.1678 -2.6396
C -0.9854 -0.3095 -2.1812
C 0.0955 0.5326 -1.9318
C 1.3795 -0.0332 -1.3915
C 1.6320 0.2134 0.1143
N 1.9835 1.6259 0.2751
C 2.7614 -0.7596 0.5224
C 3.5283 -0.4189 1.8063
Cl 5.2245 0.0468 1.3774
C 3.5513 -1.5355 2.8426
C 2.3282 -1.4870 3.7563
C 0.9774 -1.4726 3.0724
N -0.1481 -1.3912 4.0334
C -0.8747 -0.4686 3.1341
C 0.4480 -0.1731 2.4023
C 0.3469 -0.0715 0.8941
C -0.0651 1.8986 -2.1606
C -1.2848 2.3895 -2.6113
C -2.3689 1.5479 -2.8488
C -3.6720 2.1315 -3.3258
N -4.6723 2.0939 -2.2527
H -2.2104 -2.4523 -3.4984
H -4.0449 -2.6575 -3.4623
H -4.3245 -0.3583 -2.7414
H -0.8787 -1.3712 -1.9926
H 1.3894 -1.1120 -1.5653
H 2.2321 0.3836 -1.9344
H 2.9377 1.7913 -0.0252
H 1.9295 1.9112 1.2441
H 2.3373 -1.7627 0.6120
H 3.4799 -0.8065 -0.2964
H 3.1372 0.4847 2.2667
H 3.6273 -2.4982 2.3327
H 4.4419 -1.4309 3.4602
H 2.3563 -2.3453 4.4318
H 2.3822 -0.5971 4.3888
H 0.8815 -2.3180 2.3776
H -0.6173 -2.2680 4.2163
H -1.5865 -0.9647 2.4671
H -1.3713 0.3574 3.6403
H 0.9316 0.6991 2.8481
H -0.0763 -1.0096 0.5214
H -0.3748 0.7096 0.6419
H 0.7548 2.5732 -1.9623
H -1.3985 3.4521 -2.7889
H -3.4801 3.1411 -3.7032
H -4.0597 1.5446 -4.1599
H -5.5231 2.5526 -2.5520
H -4.3271 2.6069 -1.4515

Rotational constants (GHz): 0.399, 0.119, 0.105

CC(C)OC(=O)CN, C5H11NO2:

19
CC(C)OC(=O)CN C5H11NO2
C -1.5017 0.2245 -1.5480
C -0.8238 -0.8188 -0.6869
C -1.7883 -1.8318 -0.1169
O -0.2084 -0.1731 0.4553
C 0.9948 0.3810 0.2534
O 1.5875 0.3667 -0.7958
C 1.5087 1.0225 1.5281
N 2.8113 1.6394 1.4251
H -2.2660 0.7455 -0.9721
H -0.7785 0.9462 -1.9200
H -1.9795 -0.2547 -2.4019
H -0.0317 -1.3093 -1.2505
H -1.2673 -2.5462 0.5167
H -2.2758 -2.3741 -0.9256
H -2.5537 -1.3333 0.4764
H 1.5191 0.2558 2.3027
H 0.7717 1.7606 1.8445
H 3.4869 0.9536 1.1143
H 2.7948 2.3454 0.7011

Rotational constants (GHz): 4.694, 1.057, 0.964